Calculated geometry (isolated molecules, Å, at the energy minimum):

30
C13H9BrF3N3O
C 0.143 -1.659 -3.471
C 1.456 -1.534 -3.134
C 2.807 -0.611 -1.292
F 3.054 -1.337 -0.214
N -0.145 -0.115 -0.235
C 0.256 -0.664 -1.436
N 0.760 0.061 0.622
C -0.413 1.771 4.256
H -0.253 -2.090 -4.371
C -1.270 1.877 3.161
C -2.884 -0.302 -1.409
C 0.809 1.119 4.127
H -1.566 1.414 1.078
H 2.345 -1.809 -3.668
H -2.209 2.402 3.260
H -0.694 2.208 5.204
C -0.922 1.320 1.940
N 1.547 -0.931 -1.889
H 2.121 0.068 2.769
C 1.174 0.570 2.904
C 0.302 0.656 1.821
H 1.477 1.045 4.972
F 3.770 -0.874 -2.174
H -3.936 -0.530 -1.523
Br -2.674 1.599 -1.756
O -2.696 -1.683 -3.310
C -0.624 -1.103 -2.415
F 2.890 0.671 -0.979
C -2.101 -1.079 -2.440
H -2.523 -0.462 -0.400
SMILES: O=C(CBr)c1ccn(C(F)(F)F)c1/N=N/c1ccccc1

12
C4H3BrN2OS
S 1.531 1.051 1.641
O -0.078 2.226 -0.653
C 0.526 0.284 0.513
C 0.564 -1.064 0.781
H -1.388 0.885 -2.298
H 0.024 -1.838 0.261
N 1.938 -0.391 2.383
H -0.568 -0.651 -1.869
Br -2.654 -0.360 -0.554
C -1.064 0.239 -1.492
N 1.362 -1.406 1.828
C -0.193 1.025 -0.542
SMILES: O=C(CBr)c1cnns1

32
C13H12N4O2S
C -1.095 2.712 -1.130
H -1.902 3.430 -1.177
N -0.637 0.333 2.106
C 1.067 2.051 -0.289
C 1.127 -2.245 -1.350
H 1.806 -1.108 -2.977
N 1.343 0.471 2.801
C 1.278 -2.693 -0.242
H 0.519 -3.423 1.581
H 2.109 -4.052 1.139
O -1.271 -0.877 -3.252
C 1.101 -0.741 2.246
O -2.925 -0.013 2.545
C -2.007 0.705 1.787
H 1.802 0.159 -0.960
H 0.653 -2.381 -3.400
C 0.901 -1.629 -2.654
H 1.928 2.243 0.334
H -2.033 1.312 -2.476
H -2.096 1.755 2.042
C 0.024 2.970 -0.342
C -0.132 0.604 -1.807
C -0.265 -0.642 -2.617
N 0.215 1.134 2.706
H -2.135 0.554 0.716
H 0.084 3.884 0.233
C -1.174 1.533 -1.858
C 1.470 -3.171 1.118
S 2.332 -1.968 2.176
N -0.141 -0.860 1.795
H -2.940 -0.918 2.226
C 0.992 0.872 -1.022
SMILES: O=C(CC#CCSc1nnn(CO)n1)c1ccccc1

19
C6H6FN3O3
O -0.373 0.724 2.032
C -0.938 -1.005 -0.599
H -0.602 -0.650 -2.689
N 2.643 2.014 -1.086
C -1.217 0.411 -0.192
C 2.260 1.633 1.007
C -0.678 -1.336 -1.862
H -2.198 0.477 0.274
H 2.494 1.586 2.053
N 3.159 2.051 0.058
H -1.173 1.059 -1.065
C -0.192 0.825 0.839
H -0.825 -2.877 0.116
F -0.435 -2.620 -2.187
C 1.115 1.324 0.349
O -1.948 -1.832 1.335
N -0.821 -1.925 0.459
O 1.302 1.542 -0.956
H -1.574 -1.401 2.112
SMILES: O=C(C/C(=C/F)NO)c1cnno1

19
C6H6FN3O3
H 1.134 -2.017 -0.233
C 0.310 0.385 0.538
F -0.575 -0.171 3.144
O -0.715 2.526 -1.010
N -1.323 3.421 -1.941
C -0.385 0.119 -0.774
C 0.216 -1.079 2.534
C 0.656 -0.854 1.299
H 0.446 -1.936 3.140
N 1.566 -1.707 0.631
C -0.901 1.300 -1.506
H -1.916 0.645 -3.354
H -0.320 1.037 1.142
H 1.215 0.957 0.309
O -0.528 -0.980 -1.264
H 2.732 -2.895 1.513
N -1.810 2.743 -2.878
C -1.583 1.404 -2.674
O 1.781 -2.896 1.386
SMILES: O=C(C/C(=C\F)NO)c1cnno1

46
C18H22N4O2
C -0.578 1.010 2.730
H -3.075 -0.453 0.156
C -1.671 -0.264 -3.934
H -2.448 -0.282 -4.693
H -0.823 0.317 -4.301
O 1.107 2.735 1.608
C 0.950 -0.866 2.244
H 0.157 -1.454 2.694
C 1.617 1.469 1.646
N 1.794 -3.097 1.897
C -1.541 1.537 1.660
H -0.977 1.881 -2.372
H 1.882 4.540 0.922
H -0.434 -1.904 -0.185
H -0.068 -0.376 -1.949
H -3.074 -0.131 -2.290
C 3.246 -1.509 1.201
C -2.051 0.188 -2.516
H -1.102 0.218 3.267
H -0.430 1.830 3.431
C -2.001 -0.510 0.346
H -0.314 -2.076 -3.734
H 3.755 -0.597 0.960
C 2.012 -1.729 1.774
H 4.076 2.934 0.321
N 3.770 -2.752 0.979
H -3.270 1.716 -0.578
N 2.819 1.392 1.154
H -2.010 -2.325 -3.271
C -2.197 1.827 -0.743
O -2.375 2.362 1.960
H 4.666 -2.947 0.572
C 3.129 2.685 0.764
C -1.196 -1.600 -3.313
C -1.453 0.938 0.270
H 3.035 -4.730 1.347
H -1.898 -0.901 1.360
H -1.961 2.870 -0.536
H -2.027 -2.348 -0.762
N -1.919 1.576 -2.153
H -0.394 0.895 -0.002
C 2.861 -3.670 1.411
C -1.052 -0.857 -1.967
C -1.349 -1.502 -0.626
C 0.728 0.467 2.209
C 2.085 3.494 1.042
SMILES: O=C(C/C(=C/c1c[nH]cn1)c1ncco1)[C@H]1CC[C@H]2CC[C@@H]2NC1